**Enthalpies of homolysis of CC(=O)C=C(O)CC(C)C, computed (gas phase, 298.15 K, some bonds left out, ±2 kJ/mol)**

bond  radicals formed                                 enthalpy of homolysis (kJ/mol)
C-O   CC(=O)C=[C]CC(C)C + hydroxyl radical ([OH])     501
C-H   CC(=O)[C]=C(O)CC(C)C + hydrogen atom ([H])      486
C-C   acetyl radical (C[C]=O) + [CH]=C(O)CC(C)C       458
C-H   [CH2]C(C)CC(O)=CC(C)=O + hydrogen atom ([H])    427
C-H   C[C](C)CC(O)=CC(C)=O + hydrogen atom ([H])      407
C-H   [CH2]C(=O)C=C(O)CC(C)C + hydrogen atom ([H])    406
O-H   CC(=O)C=C([O])CC(C)C + hydrogen atom ([H])      401
C-C   C[CH]CC(O)=CC(C)=O + methyl radical ([CH3])     374
C-C   methyl radical ([CH3]) + CC(C)CC(O)=C[C]=O      372
C-H   CC(=O)C=C(O)[CH]C(C)C + hydrogen atom ([H])     368
C-C   [CH2]C(O)=CC(C)=O + isopropyl radical (C[CH]C)  324